Electron affinities of radicals (computed, gas phase, 298.15 K, ±0.5 kcal/mol):

radical: anion; electron affinity (kcal/mol)
- COC(=O)[C](C)CCC(N)=O: COC(=O)[C-](C)CCC(N)=O; 47.6
- COC(=O)C(C)C[CH]C(N)=O: COC(=O)C(C)C[CH-]C(N)=O; 38.2
- COC(=O)C(C)CCC([NH])=O: COC(=O)C(C)CCC([NH-])=O; 67.2